# Bonds broken and formed, calculated (isolated molecules, 298.15 K, bond dissociation enthalpies in kJ/mol, machine-learned potential, ±2 kJ/mol)

CC=CC[SiH3] + BrBr (bromine) -> CBr (bromomethane) + [SiH3]CC=CBr: ΔH -20 kJ/mol
  broken: C-C in CC=CC[SiH3] 425, Br-Br in BrBr (bromine) 192
  formed: C-Br in CBr (bromomethane) 294, C-Br in [SiH3]CC=CBr 343

CC(C)CC(=O)OCC(F)(F)F + Cl (hydrogen chloride) -> CCl (chloromethane) + CCCC(=O)OCC(F)(F)F: ΔH 38 kJ/mol
  broken: C-C in CC(C)CC(=O)OCC(F)(F)F 374, Cl-H in Cl (hydrogen chloride) 431
  formed: C-Cl in CCl (chloromethane) 350, C-H in CCCC(=O)OCC(F)(F)F 417